Computed conformers (gas phase, atoms numbered as in the SMILES, hydrogens last, machine-learned potential, ±0.004 eV)

CO/C(CC(F)(F)F)=N/Cc1ccc(F)cc1:

| conformer | shape | relative energy (eV) |
| --- | --- | --- |
| 1 | C1-O2-C3-C4 -179°; O2-C3-C4-C5 86°; C3-C4-C5-F6 61°; C3-N9-C10-C11 -85°; N9-C10-C11-C12 144° | 0.000 |
| 2 | C1-O2-C3-C4 -178°; O2-C3-C4-C5 85°; C3-C4-C5-F6 -60°; C3-N9-C10-C11 -80°; N9-C10-C11-C12 -35° | 0.001 |
| 3 | C1-O2-C3-C4 -178°; O2-C3-C4-C5 90°; C3-C4-C5-F6 -60°; C3-N9-C10-C11 -111°; N9-C10-C11-C12 135° | 0.006 |
| 4 | C1-O2-C3-C4 178°; O2-C3-C4-C5 -93°; C3-C4-C5-F6 -63°; C3-N9-C10-C11 -123°; N9-C10-C11-C12 132° | 0.006 |
| 5 | C1-O2-C3-C4 179°; O2-C3-C4-C5 -87°; C3-C4-C5-F6 -61°; C3-N9-C10-C11 174°; N9-C10-C11-C12 163° | 0.024 |

CO/C(CC(F)(F)F)=N\Cc1ccc(F)cc1:

| conformer | shape | relative energy (eV) |
| --- | --- | --- |
| 1 | C1-O2-C3-C4 -14°; O2-C3-C4-C5 -87°; C3-C4-C5-F6 176°; C3-N9-C10-C11 -177°; N9-C10-C11-C12 165° | 0.000 |
| 2 | C1-O2-C3-C4 -24°; O2-C3-C4-C5 -81°; C3-C4-C5-F6 -61°; C3-N9-C10-C11 -83°; N9-C10-C11-C12 110° | 0.003 |
| 3 | C1-O2-C3-C4 -13°; O2-C3-C4-C5 -88°; C3-C4-C5-F6 177°; C3-N9-C10-C11 78°; N9-C10-C11-C12 53° | 0.009 |
| 4 | C1-O2-C3-C4 -25°; O2-C3-C4-C5 -80°; C3-C4-C5-F6 -60°; C3-N9-C10-C11 -76°; N9-C10-C11-C12 134° | 0.014 |

CC(=O)C/C=N/OC(=O)CC1CCC1:

| conformer | shape | relative energy (eV) |
| --- | --- | --- |
| 1 | C1-C2-C4-C5 -169°; C2-C4-C5-N6 125°; C5-N6-O7-C8 173°; N6-O7-C8-O9 -1°; O7-C8-C10-C11 -178° | 0.000 |
| 2 | C1-C2-C4-C5 -168°; C2-C4-C5-N6 130°; C5-N6-O7-C8 -170°; N6-O7-C8-O9 7°; O7-C8-C10-C11 -164° | 0.001 |
| 3 | C1-C2-C4-C5 -173°; C2-C4-C5-N6 126°; C5-N6-O7-C8 179°; N6-O7-C8-O9 178°; O7-C8-C10-C11 -177° | 0.018 |
| 4 | C1-C2-C4-C5 169°; C2-C4-C5-N6 -128°; C5-N6-O7-C8 176°; N6-O7-C8-O9 -4°; O7-C8-C10-C11 -99° | 0.027 |
| 5 | C1-C2-C4-C5 170°; C2-C4-C5-N6 -127°; C5-N6-O7-C8 175°; N6-O7-C8-O9 -3°; O7-C8-C10-C11 -178° | 0.032 |

COc1cc(O)cc(SC)c1:

| conformer | shape | relative energy (eV) |
| --- | --- | --- |
| 1 | C1-O2-C3-C4 178°; C4-C5-O6-H16 0°; C7-C8-S9-C10 0° | 0.000 |
| 2 | C1-O2-C3-C4 0°; C4-C5-O6-H16 -1°; C7-C8-S9-C10 -2° | 0.038 |
| 3 | C1-O2-C3-C4 -179°; C4-C5-O6-H16 179°; C7-C8-S9-C10 -126° | 0.065 |
| 4 | C1-O2-C3-C4 -1°; C4-C5-O6-H16 180°; C7-C8-S9-C10 -101° | 0.069 |
| 5 | C1-O2-C3-C4 180°; C4-C5-O6-H16 -2°; C7-C8-S9-C10 71° | 0.070 |

O=C1N[C@H](F)[C@@H]1c1ccc(Cl)cc1:

| conformer | shape | relative energy (eV) |
| --- | --- | --- |
| 1 | C4-C6-C7-C8 113° | 0.000 |
| 2 | C4-C6-C7-C8 -118° | 0.007 |

CC#CCC(O)(O)[N+](=O)[O-]:

| conformer | shape | relative energy (eV) |
| --- | --- | --- |
| 1 | C3-C4-C5-O6 -63°; C4-C5-O6-H16 105°; C4-C5-O7-H17 157°; C4-C5-N8-O9 -118°; hydrogen bond O6-H···O9 1.90 Å | 0.000 |
| 2 | C3-C4-C5-O6 160°; C4-C5-O6-H16 161°; C4-C5-O7-H17 -33°; C4-C5-N8-O9 -150° | 0.015 |
| 3 | C3-C4-C5-O6 -54°; C4-C5-O6-H16 44°; C4-C5-O7-H17 173°; C4-C5-N8-O9 -154° | 0.032 |
| 4 | C3-C4-C5-O6 -70°; C4-C5-O6-H16 149°; C4-C5-O7-H17 131°; C4-C5-N8-O9 -136°; hydrogen bond O7-H···O9 1.88 Å | 0.092 |